Calculated acidities of CN(C)CNC(=O)C(N)B(O)O (isolated molecules, 298.15 K, ±2 kJ/mol)

ion formed: atom | deprotonation enthalpy (kJ/mol)
- CN(C)C[N-]C(=O)C(N)B(O)O: N | 1449
- CN(C)CNC(=O)C(N)B([O-])O: O | 1475
- CN(C)CNC(=O)[C-](N)B(O)O: C | 1480